Computed electron affinities of radicals (gas phase, 298.15 K, from a machine-learned potential, ±0.03 eV):

radical: anion; electron affinity (eV)
N#C[CH]c1cc(=O)[nH]c(=O)[nH]1: N#C[CH-]c1cc(=O)[nH]c(=O)[nH]1; 3.191
Cc1ccc(C2=CC(=O)NC(=O)[N]2)cc1: Cc1ccc(-c2cc(=O)[nH]c(=O)[n-]2)cc1; 3.512
Cc1ccc(C2=CC(=O)[N]C(=O)N2)cc1: Cc1ccc(-c2cc(=O)[n-]c(=O)[nH]2)cc1; 3.860
N#CCC1=CC(=O)NC(=O)[N]1: N#CCc1cc(=O)[nH]c(=O)[n-]1; 3.890
N#Cc1ccc(C2=CC(=O)NC(=O)[N]2)cc1: N#Cc1ccc(-c2cc(=O)[nH]c(=O)[n-]2)cc1; 3.916
N#CCC1=CC(=O)[N]C(=O)N1: N#CCc1cc(=O)[n-]c(=O)[nH]1; 4.181
N#Cc1ccc(C2=CC(=O)[N]C(=O)N2)cc1: N#Cc1ccc(-c2cc(=O)[n-]c(=O)[nH]2)cc1; 4.213